Bond dissociation enthalpies, computed (isolated molecules, 298.15 K, from a machine-learned potential, ±2 kJ/mol)

SC1C=CC(c2cccs2)C=C1

bond: radicals formed; bond dissociation enthalpy (kJ/mol)
C-S: sulfanyl radical, [SH] + [CH]1C=CC(c2cccs2)C=C1; 217.4
C-C: SC1C=C[CH]C=C1 + [c]1cccs1; 345.2
S-H: [S]C1C=CC(c2cccs2)C=C1 + hydrogen atom, [H]; 370.4
C-H: S[C]1C=CC(c2cccs2)C=C1 + hydrogen atom, [H]; 312.6
C-H: SC1[C]=CC(c2cccs2)C=C1 + hydrogen atom, [H]; 465.1
C-H: SC1C=[C]C(c2cccs2)C=C1 + hydrogen atom, [H]; 463.7
C-H: SC1C=C[C](c2cccs2)C=C1 + hydrogen atom, [H]; 308.2
C-H: SC1C=CC(c2[c]ccs2)C=C1 + hydrogen atom, [H]; 483.0
C-H: SC1C=CC(c2c[c]cs2)C=C1 + hydrogen atom, [H]; 482.4
C-H: SC1C=CC(c2cc[c]s2)C=C1 + hydrogen atom, [H]; 491.7

[SiH3]C1C=CCC=C1

C-Si: [SiH3] + [CH]1C=CCC=C1; 256.8
Si-H: [SiH2]C1C=CCC=C1 + hydrogen atom, [H]; 384.6
C-H: [SiH3][C]1C=CCC=C1 + hydrogen atom, [H]; 313.8
C-H: [SiH3]C1[C]=CCC=C1 + hydrogen atom, [H]; 459.6
C-H: [SiH3]C1C=[C]CC=C1 + hydrogen atom, [H]; 460.3
C-H: [SiH3]C1C=C[CH]C=C1 + hydrogen atom, [H]; 311.0

C1=CC(C2CCC2)C=CN1

C-C: [CH]1C=CNC=C1 + [CH]1CCC1; 262.0
C-H: [C]1=CC(C2CCC2)C=CN1 + hydrogen atom, [H]; 465.5
C-H: [C]1=CNC=CC1C1CCC1 + hydrogen atom, [H]; 471.4
C-H: C1=C[C](C2CCC2)C=CN1 + hydrogen atom, [H]; 300.1
C-H: C1=CC([C]2CCC2)C=CN1 + hydrogen atom, [H]; 412.4
C-H: [CH]1CCC1C1C=CNC=C1 + hydrogen atom, [H]; 417.1
C-H: [CH]1CC(C2C=CNC=C2)C1 + hydrogen atom, [H]; 418.1
N-H: C1=CC(C2CCC2)C=C[N]1 + hydrogen atom, [H]; 338.2

C1=CC(C2CO2)C=CN1

C-C: [CH]1C=CNC=C1 + [CH]1CO1; 286.1
C-H: [C]1=CC(C2CO2)C=CN1 + hydrogen atom, [H]; 468.9
C-H: [C]1=CNC=CC1C1CO1 + hydrogen atom, [H]; 474.0
C-H: C1=C[C](C2CO2)C=CN1 + hydrogen atom, [H]; 294.0
C-H: C1=CC([C]2CO2)C=CN1 + hydrogen atom, [H]; 429.2
C-H: [CH]1OC1C1C=CNC=C1 + hydrogen atom, [H]; 433.4
N-H: C1=CC(C2CO2)C=C[N]1 + hydrogen atom, [H]; 343.4

C1=CC(Cc2ccccc2)C=CN1

C-C: [CH]1C=CNC=C1 + benzyl radical, [CH2]c1ccccc1; 208.9
C-C: [CH2]C1C=CNC=C1 + phenyl radical, [c]1ccccc1; 435.1
C-H: [C]1=CC(Cc2ccccc2)C=CN1 + hydrogen atom, [H]; 464.4
C-H: [C]1=CNC=CC1Cc1ccccc1 + hydrogen atom, [H]; 474.1
C-H: C1=C[C](Cc2ccccc2)C=CN1 + hydrogen atom, [H]; 302.9
C-H: [CH](c1ccccc1)C1C=CNC=C1 + hydrogen atom, [H]; 372.5
C-H: [c]1ccccc1CC1C=CNC=C1 + hydrogen atom, [H]; 470.0
C-H: [c]1cccc(CC2C=CNC=C2)c1 + hydrogen atom, [H]; 469.8
C-H: [c]1ccc(CC2C=CNC=C2)cc1 + hydrogen atom, [H]; 471.7
N-H: C1=CC(Cc2ccccc2)C=C[N]1 + hydrogen atom, [H]; 340.1

C1=CC(c2ccccc2)C=CN1

C-C: [CH]1C=CNC=C1 + phenyl radical, [c]1ccccc1; 313.2
C-H: [C]1=CC(c2ccccc2)C=CN1 + hydrogen atom, [H]; 468.3
C-H: [C]1=CNC=CC1c1ccccc1 + hydrogen atom, [H]; 474.4
C-H: C1=C[C](c2ccccc2)C=CN1 + hydrogen atom, [H]; 276.3
C-H: [c]1ccccc1C1C=CNC=C1 + hydrogen atom, [H]; 470.3
C-H: [c]1cccc(C2C=CNC=C2)c1 + hydrogen atom, [H]; 469.0
C-H: [c]1ccc(C2C=CNC=C2)cc1 + hydrogen atom, [H]; 471.5
N-H: C1=CC(c2ccccc2)C=C[N]1 + hydrogen atom, [H]; 341.8

C1=CC(c2ccco2)C=CN1

C-C: [CH]1C=CNC=C1 + [c]1ccco1; 346.4
C-H: [C]1=CC(c2ccco2)C=CN1 + hydrogen atom, [H]; 465.3
C-H: [C]1=CNC=CC1c1ccco1 + hydrogen atom, [H]; 475.2
C-H: C1=C[C](c2ccco2)C=CN1 + hydrogen atom, [H]; 261.5
C-H: [c]1ccoc1C1C=CNC=C1 + hydrogen atom, [H]; 501.4
C-H: [c]1coc(C2C=CNC=C2)c1 + hydrogen atom, [H]; 499.4
C-H: [c]1ccc(C2C=CNC=C2)o1 + hydrogen atom, [H]; 499.2
N-H: C1=CC(c2ccco2)C=C[N]1 + hydrogen atom, [H]; 343.4

C1=CNC=CC1

C-H: [C]1=CNC=CC1 + hydrogen atom, [H]; 472.0
C-H: [C]1=CCC=CN1 + hydrogen atom, [H]; 465.8
N-H: C1=C[N]C=CC1 + hydrogen atom, [H]; 333.9
C-H: [CH]1C=CNC=C1 + hydrogen atom, [H]; 297.5